Tautomeric equilibria (computed, isolated molecules, 298.15 K, from a machine-learned potential, ±0.5 kcal/mol)

tautomer A: tautomer B, ΔH (A to B) (kcal/mol), ΔG (A to B) (kcal/mol)
CC(C)CNC(=O)c1cccc(C=O)c1: CC(C)CN=C(O)c1cccc(C=O)c1, 13.4, 13.3
CCN=CCC(=O)OC: CCNC=CC(=O)OC, -5.8, -5.4